Bond dissociation enthalpies, computed (gas phase, 298.15 K, ±1.9 kJ/mol)

**NN1CCC(C=O)C1**

bond,radicals formed,bond dissociation enthalpy (kJ/mol)
C-H,NN1C[CH]C(C=O)C1 + [H],408.2
C-H,NN1[CH]CC(C=O)C1 + [H],385.9
C-H,NN1[CH]C(C=O)CC1 + [H],375.9
C-H,NN1CCC([C]=O)C1 + [H],373.6
C-H,NN1CC[C](C=O)C1 + [H],362.3
N-H,[NH]N1CCC(C=O)C1 + [H],340.8
C-C,NN1C[CH]CC1 + [CH]=O,338.8
N-N,[NH2] + O=CC1CC[N]C1,253.1

**NN1CCC(Cl)C1**

bond,radicals formed,bond dissociation enthalpy (kJ/mol)
C-H,NN1C[CH]C(Cl)C1 + [H],408.7
C-H,NN1CC[C](Cl)C1 + [H],399.0
C-H,NN1[CH]CC(Cl)C1 + [H],383.3
C-H,NN1[CH]C(Cl)CC1 + [H],364.3
C-Cl,NN1C[CH]CC1 + [Cl],345.5
N-H,[NH]N1CCC(Cl)C1 + [H],338.8
N-N,[NH2] + ClC1CC[N]C1,250.0

**NN1CCC(O)C1**

bond,radicals formed,bond dissociation enthalpy (kJ/mol)
O-H,NN1CCC([O])C1 + [H],431.6
C-H,NN1C[CH]C(O)C1 + [H],411.8
C-H,NN1CC[C](O)C1 + [H],399.8
C-O,NN1C[CH]CC1 + [OH],395.8
C-H,NN1[CH]CC(O)C1 + [H],385.2
C-H,NN1[CH]C(O)CC1 + [H],384.3
N-H,[NH]N1CCC(O)C1 + [H],340.9
N-N,[NH2] + OC1CC[N]C1,256.9

**NN1CCCC1**

bond,radicals formed,bond dissociation enthalpy (kJ/mol)
C-H,NN1C[CH]CC1 + [H],408.4
C-H,NN1[CH]CCC1 + [H],382.3
N-H,[NH]N1CCCC1 + [H],336.2
N-N,[NH2] + C1CC[N]C1,252.6

**O=C(O)C1CCN(O)C1**

bond,radicals formed,bond dissociation enthalpy (kJ/mol)
C-O,O=[C]C1CCN(O)C1 + [OH],458.1
O-H,[O]C(=O)C1CCN(O)C1 + [H],456.7
C-H,O=C(O)C1[CH]CN(O)C1 + [H],413.9
C-H,O=C(O)C1C[CH]N(O)C1 + [H],398.7
C-H,O=C(O)C1[CH]N(O)CC1 + [H],391.3
C-C,O=[C]O + ON1C[CH]CC1,380.5
C-H,O=C(O)[C]1CCN(O)C1 + [H],379.4
O-H,[O]N1CCC(C(=O)O)C1 + [H],313.4
N-O,O=C(O)C1CC[N]C1 + [OH],252.3

**O=C(O)N1CCC(O)C1**

bond,radicals formed,bond dissociation enthalpy (kJ/mol)
O-H,[O]C(=O)N1CCC(O)C1 + [H],456.7
C-O,O=[C]N1CCC(O)C1 + [OH],456.5
O-H,[O]C1CCN(C(=O)O)C1 + [H],444.6
C-H,O=C(O)N1C[CH]C(O)C1 + [H],418.2
C-N,O=[C]O + OC1CC[N]C1,403.6
C-H,O=C(O)N1CC[C](O)C1 + [H],402.4
C-O,O=C(O)N1C[CH]CC1 + [OH],398.2
C-H,O=C(O)N1[CH]CC(O)C1 + [H],388.0
C-H,O=C(O)N1[CH]C(O)CC1 + [H],384.4

**O=C(O)N1CCC(S)C1**

bond,radicals formed,bond dissociation enthalpy (kJ/mol)
O-H,[O]C(=O)N1CCC(S)C1 + [H],457.4
C-O,O=[C]N1CCC(S)C1 + [OH],456.4
C-H,O=C(O)N1C[CH]C(S)C1 + [H],409.4
C-N,O=[C]O + SC1CC[N]C1,401.8
C-H,O=C(O)N1CC[C](S)C1 + [H],390.5
C-H,O=C(O)N1[CH]CC(S)C1 + [H],387.6
C-H,O=C(O)N1[CH]C(S)CC1 + [H],380.1
S-H,O=C(O)N1CCC([S])C1 + [H],367.7
C-S,O=C(O)N1C[CH]CC1 + [SH],306.8

**O=C(O)N1CCCC1**

bond,radicals formed,bond dissociation enthalpy (kJ/mol)
C-O,O=[C]N1CCCC1 + [OH],455.6
O-H,[O]C(=O)N1CCCC1 + [H],455.4
C-H,O=C(O)N1C[CH]CC1 + [H],414.3
C-N,O=[C]O + C1CC[N]C1,402.8
C-H,O=C(O)N1[CH]CCC1 + [H],386.8